Reaction energies, computed (gas phase, 298.15 K, ±0.8 kcal/mol):

reaction: type, ΔH (kcal/mol)
COC(=O)c1ncccc1N(C)C + ClCl → COC(=O)c1ncc(Cl)cc1N(C)C + Cl: chlorination of the aromatic ring, -28.6
COC(=O)c1ncccc1N(C)C + ClCl → CN(C)c1cccnc1C(=O)OCCl + Cl: chlorination of a saturated carbon, -29.1
COC(=O)c1ncccc1N(C)C + O → CN(C)c1cccnc1C(=O)O + CO: hydrolysis of the C(=O)-O bond, 0.8
COC(=O)c1ncccc1N(C)C + O[N+](=O)[O-] → COC(=O)c1nc([N+](=O)[O-])ccc1N(C)C + O: nitration of the aromatic ring with nitric acid, -28.7
COC(=O)c1ncccc1N(C)C + ClCl → COC(=O)c1nccc(Cl)c1N(C)C + Cl: chlorination of the aromatic ring, -27.6
COC(=O)c1ncccc1N(C)C + C → COC=O + Cc1ncccc1N(C)C: exchange of groups with methane, 2.8
COC(=O)c1ncccc1N(C)C + ClCl → COC(=O)c1ncccc1N(C)CCl + Cl: chlorination of a saturated carbon, -34.2
COC(=O)c1ncccc1N(C)C + O[N+](=O)[O-] → COC(=O)c1nccc([N+](=O)[O-])c1N(C)C + O: nitration of the aromatic ring with nitric acid, -23.6
COC(=O)c1ncccc1OC + ClCl → COc1cccnc1C(=O)OCCl + Cl: chlorination of a saturated carbon, -26.7
COC(=O)c1ncccc1OC + ClCl → COC(=O)c1ncccc1OCCl + Cl: chlorination of a saturated carbon, -31.2
COC(=O)c1ncccc1OC + O[N+](=O)[O-] → COC(=O)c1ncc([N+](=O)[O-])cc1OC + O: nitration of the aromatic ring with nitric acid, -28.1
COC(=O)c1ncccc1OC + O[N+](=O)[O-] → COC(=O)c1nccc([N+](=O)[O-])c1OC + O: nitration of the aromatic ring with nitric acid, -22.6
COC(=O)c1ncccc1OC + C → COC=O + COc1cccnc1C: exchange of groups with methane, 1.1
COC(=O)c1ncccc1OC + O → CO + COc1cccnc1C(=O)O: hydrolysis of the C(=O)-O bond, 1.7
COC(=O)c1ncccc1OC + ClCl → COC(=O)c1nc(Cl)ccc1OC + Cl: chlorination of the aromatic ring, -29.8
COC(=O)c1ncccc1OC + ClCl → COC(=O)c1nccc(Cl)c1OC + Cl: chlorination of the aromatic ring, -27.4
COC(=O)c1ncccc1S(C)(=O)=O + O[N+](=O)[O-] → COC(=O)c1nc([N+](=O)[O-])ccc1S(C)(=O)=O + O: nitration of the aromatic ring with nitric acid, -25.8
COC(=O)c1ncccc1S(C)(=O)=O + ClCl → COC(=O)c1nccc(Cl)c1S(C)(=O)=O + Cl: chlorination of the aromatic ring, -22.7
COC(=O)c1ncccc1S(C)(=O)=O + O[N+](=O)[O-] → COC(=O)c1ncc([N+](=O)[O-])cc1S(C)(=O)=O + O: nitration of the aromatic ring with nitric acid, -25.4
COC(=O)c1ncccc1S(C)(=O)=O + ClCl → CS(=O)(=O)c1cccnc1C(=O)OCCl + Cl: chlorination of a saturated carbon, -26.6
COC(=O)c1ncccc1S(C)(=O)=O + ClCl → COC(=O)c1ncc(Cl)cc1S(C)(=O)=O + Cl: chlorination of the aromatic ring, -27.3
COC(=O)c1ncccc1S(C)(=O)=O + C → COC=O + Cc1ncccc1S(C)(=O)=O: exchange of groups with methane, 3.9
COC(=O)c1ncccc1S(C)(=O)=O + O → CO + CS(=O)(=O)c1cccnc1C(=O)O: hydrolysis of the C(=O)-O bond, 5.2
COC(=O)c1ncccc1S(C)(=O)=O + ClCl → COC(=O)c1ncccc1S(=O)(=O)CCl + Cl: chlorination of a saturated carbon, -23.4
COc1cccnc1C + ClCl → COc1cccnc1CCl + Cl: chlorination of a saturated carbon, -26.3
COc1cccnc1C + ClCl → Cc1ncccc1OCCl + Cl: chlorination of a saturated carbon, -29.9
COc1cccnc1C + ClCl → COc1cc(Cl)cnc1C + Cl: chlorination of the aromatic ring, -28.8
COc1cccnc1C + O[N+](=O)[O-] → COc1ccc([N+](=O)[O-])nc1C + O: nitration of the aromatic ring with nitric acid, -30.2
COc1cccnc1C + O[N+](=O)[O-] → COc1cc([N+](=O)[O-])cnc1C + O: nitration of the aromatic ring with nitric acid, -29.6
COc1cccnc1C + ClCl → COc1ccc(Cl)nc1C + Cl: chlorination of the aromatic ring, -30.5
COc1cccnc1C#N + O[N+](=O)[O-] → COc1ccc([N+](=O)[O-])nc1C#N + O: nitration of the aromatic ring with nitric acid, -27.0
COc1cccnc1C#N + ClCl → COc1ccc(Cl)nc1C#N + Cl: chlorination of the aromatic ring, -29.0
COc1cccnc1C#N + C → C#N + COc1cccnc1C: exchange of groups with methane, 3.9
COc1cccnc1C#N + ClCl → N#Cc1ncccc1OCCl + Cl: chlorination of a saturated carbon, -29.0
COc1cccnc1C#N + O[N+](=O)[O-] → COc1cc([N+](=O)[O-])cnc1C#N + O: nitration of the aromatic ring with nitric acid, -26.6
COc1cccnc1C#N + ClCl → COc1c(Cl)ccnc1C#N + Cl: chlorination of the aromatic ring, -25.1
COc1cccnc1C#N + O → COc1cccnc1C(N)=O: addition of water to the C≡N bond, -19.1
COc1cccnc1C(F)(F)F + ClCl → COc1cc(Cl)cnc1C(F)(F)F + Cl: chlorination of the aromatic ring, -28.2
COc1cccnc1C(F)(F)F + ClCl → FC(F)(F)c1ncccc1OCCl + Cl: chlorination of a saturated carbon, -29.2
COc1cccnc1C(F)(F)F + C → COc1cccnc1C + FC(F)F: exchange of groups with methane, -0.2
COc1cccnc1C(F)(F)F + O[N+](=O)[O-] → COc1cc([N+](=O)[O-])cnc1C(F)(F)F + O: nitration of the aromatic ring with nitric acid, -27.1
COc1cccnc1C(F)(F)F + O[N+](=O)[O-] → COc1c([N+](=O)[O-])ccnc1C(F)(F)F + O: nitration of the aromatic ring with nitric acid, -19.5
COc1cccnc1C(F)(F)F + ClCl → COc1c(Cl)ccnc1C(F)(F)F + Cl: chlorination of the aromatic ring, -25.4
COc1cccnc1C(N)=O + O → COc1cccnc1C(=O)O + N: hydrolysis of the C(=O)-N bond, 2.0
COc1cccnc1C(N)=O + ClCl → NC(=O)c1ncccc1OCCl + Cl: chlorination of a saturated carbon, -32.3
COc1cccnc1C(N)=O + O[N+](=O)[O-] → COc1c([N+](=O)[O-])ccnc1C(N)=O + O: nitration of the aromatic ring with nitric acid, -23.0
COc1cccnc1C(N)=O + ClCl → COc1ccc(Cl)nc1C(N)=O + Cl: chlorination of the aromatic ring, -30.0
COc1cccnc1C(N)=O + ClCl → COc1c(Cl)ccnc1C(N)=O + Cl: chlorination of the aromatic ring, -27.6
COc1cccnc1C(N)=O + O[N+](=O)[O-] → COc1cc([N+](=O)[O-])cnc1C(N)=O + O: nitration of the aromatic ring with nitric acid, -27.8
COc1cccnc1C(N)=O + C → COc1cccnc1C + NC=O: exchange of groups with methane, 4.8
COc1cccnc1C1CC1 + ClCl → COc1ccc(Cl)nc1C1CC1 + Cl: chlorination of the aromatic ring, -30.8
COc1cccnc1C1CC1 + ClCl → COc1cccnc1C1(Cl)CC1 + Cl: chlorination of a saturated carbon, -25.8
COc1cccnc1C1CC1 + ClCl → COc1cccnc1C1CC1Cl + Cl: chlorination of a saturated carbon, -28.7
COc1cccnc1C1CC1 + ClCl → COc1cc(Cl)cnc1C1CC1 + Cl: chlorination of the aromatic ring, -28.8
COc1cccnc1C1CC1 + [H][H] → CCCc1ncccc1OC: opening of the three-membered ring with hydrogen, -34.7
COc1cccnc1C1CC1 + O[N+](=O)[O-] → COc1ccc([N+](=O)[O-])nc1C1CC1 + O: nitration of the aromatic ring with nitric acid, -30.7
COc1cccnc1C1CC1 + O[N+](=O)[O-] → COc1cc([N+](=O)[O-])cnc1C1CC1 + O: nitration of the aromatic ring with nitric acid, -30.0
COc1cccnc1C1CC1 + [H][H] → COc1cccnc1C(C)C: opening of the three-membered ring with hydrogen, -35.6